# Vibrations (computed, isolated molecules, harmonic)

## Nc1ccc(NO)cn1, C5H7N3O

Frequencies (harmonic, cm-1): 40, 121, 222, 312, 341, 374, 393, 425, 436, 499, 595, 607, 653, 761, 774, 839, 866, 906, 931, 972, 1024, 1042, 1095, 1150, 1277, 1295, 1330, 1352, 1378, 1417, 1499, 1540, 1636, 1641, 1668, 3151, 3191, 3214, 3500, 3575, 3689, 3830
Zero-point energy: 79.4 kcal/mol
Entropy at 298.15 K (vibrations below 60 cm^-1 counted as 60): 370.3 J/(mol K)
Rotational constants (GHz): 4.953, 0.996, 0.851

## Nc1ccc(NO)nc1, C5H7N3O

Frequencies (harmonic, cm-1): 83, 142, 214, 227, 324, 366, 384, 423, 455, 505, 570, 656, 668, 731, 779, 838, 855, 916, 927, 966, 1034, 1054, 1112, 1149, 1284, 1304, 1307, 1328, 1394, 1438, 1482, 1535, 1640, 1655, 1672, 3155, 3179, 3230, 3523, 3558, 3657, 3829
Zero-point energy: 79.4 kcal/mol
Entropy at 298.15 K (vibrations below 60 cm^-1 counted as 60): 369.1 J/(mol K)
Rotational constants (GHz): 4.989, 1.005, 0.848

## Nc1ccc(NS(=O)(=O)[C@@H]2c3nnsc3C[C@@H]2S(N)(=O)=O)cc1N, C11H14N6O4S3

Frequencies (harmonic, cm-1): 31, 42, 52, 76, 87, 117, 133, 135, 150, 169, 189, 218, 226, 242, 252, 257, 275, 277, 299, 311, 314, 336, 356, 380, 416, 443, 448, 450, 457, 498, 506, 530, 531, 544, 554, 566, 598, 615, 623, 641, 660, 667, 685, 711, 717, 721, 768, 781, 786, 810, 831, 846, 860, 893, 917, 929, 944, 963, 989, 998, 1034, 1095, 1098, 1122, 1133, 1163, 1175, 1178, 1189, 1200, 1205, 1215, 1259, 1278, 1286, 1298, 1315, 1323, 1335, 1339, 1370, 1391, 1398, 1401, 1465, 1491, 1522, 1525, 1560, 1568, 1632, 1653, 1663, 1683, 3066, 3083, 3092, 3132, 3170, 3185, 3211, 3493, 3503, 3517, 3530, 3630, 3637, 3641
Zero-point energy: 174.8 kcal/mol
Entropy at 298.15 K (vibrations below 60 cm^-1 counted as 60): 630.4 J/(mol K)
Rotational constants (GHz): 0.358, 0.160, 0.159

## Nc1ccc(NS(=O)(=O)[C@@H]2c3nnsc3C[C@H]2S(N)(=O)=O)cc1N, C11H14N6O4S3

Frequencies (harmonic, cm-1): 17, 24, 40, 45, 52, 68, 87, 108, 125, 151, 190, 210, 221, 226, 244, 249, 259, 289, 294, 303, 315, 337, 344, 389, 408, 444, 448, 451, 468, 503, 517, 526, 532, 542, 548, 569, 590, 609, 630, 642, 656, 666, 702, 715, 732, 738, 765, 793, 804, 816, 844, 851, 859, 882, 900, 929, 944, 955, 974, 991, 1040, 1065, 1090, 1095, 1133, 1177, 1184, 1190, 1193, 1198, 1209, 1216, 1234, 1273, 1277, 1282, 1305, 1313, 1330, 1344, 1364, 1392, 1412, 1418, 1440, 1480, 1504, 1531, 1559, 1594, 1632, 1653, 1664, 1682, 3074, 3091, 3108, 3128, 3176, 3198, 3201, 3520, 3525, 3533, 3549, 3630, 3636, 3645
Zero-point energy: 174.4 kcal/mol
Entropy at 298.15 K (vibrations below 60 cm^-1 counted as 60): 651.6 J/(mol K)
Rotational constants (GHz): 0.287, 0.140, 0.123